Reaction enthalpies from bond strengths, computed (gas phase, 298.15 K, bond dissociation enthalpies in kJ/mol, from a machine-learned potential, ±2 kJ/mol)

CCCC#CCCl + CCl (chloromethane) → CCCC (butane) + ClC#CCCl; broken C-C in CCCC#CCCl 527.9, C-Cl in CCl (chloromethane) 349.7; formed C-C in CCCC (butane) 373.9, C-Cl in ClC#CCCl 461.2; ΔH 877.6 - 835.1 = 42.5 kJ/mol